Geometry (calculated, gas phase, Å, at the energy minimum):

32
C12H13F3N2OSi
H -2.387 -1.473 1.148
F -1.264 -1.471 -3.166
H 3.827 0.284 2.581
H 1.942 1.535 3.649
C -2.425 1.685 1.480
H -1.059 2.549 -1.249
H -2.483 1.217 2.463
H -3.448 1.816 1.122
C 1.338 -1.007 -0.938
H -3.476 -0.803 -0.060
C -2.426 -0.992 0.169
C -1.564 1.590 -1.374
F 0.209 -2.959 -2.679
C 1.369 -0.290 0.275
C 2.844 0.341 2.138
F 0.792 -1.172 -3.721
N 3.729 -0.981 0.410
H -0.239 1.605 2.569
C 1.809 1.018 2.709
H -2.605 1.799 -1.632
N 3.639 -1.623 -0.712
O 0.129 -1.010 -1.599
H -1.108 1.075 -2.214
H -1.992 2.679 1.596
H 2.491 -2.206 -2.308
C 0.273 0.425 0.870
H -2.042 -1.692 -0.567
C 2.639 -0.327 0.907
C 2.465 -1.645 -1.389
Si -1.508 0.634 0.230
C -0.016 -1.653 -2.782
C 0.546 1.052 2.073
SMILES: C[Si](C)(C)c1cccc2nncc(OC(F)(F)F)c12

28
C10H15NOSi
H -0.873 2.407 -1.035
C -0.982 -1.554 2.828
C 0.718 -0.147 1.869
H -0.884 1.274 -2.395
C -1.602 -1.614 1.586
H -1.401 -2.086 3.670
H -3.605 -0.915 -0.016
O -1.094 -1.106 -1.886
C 0.130 -0.200 0.598
H -3.546 -1.187 -1.716
H 0.678 -0.753 3.927
H 1.622 0.429 2.011
H 2.624 2.583 -0.737
C -1.725 -1.079 -0.844
H 0.309 2.576 -2.327
H 1.317 -1.038 -2.454
H 3.001 1.415 0.520
H 1.698 2.584 0.761
C 1.960 -0.337 -1.928
H 2.698 -0.902 -1.355
C 2.182 1.939 0.026
Si 0.970 0.770 -0.804
C -0.244 1.847 -1.730
H 2.501 0.265 -2.662
H -2.494 -2.214 1.463
N -3.083 -1.195 -0.824
C -1.058 -0.950 0.486
C 0.182 -0.813 2.968
SMILES: C[Si](C)(C)c1ccccc1C(N)=O

54
C19H32N2Si
H 0.952 1.098 2.618
H 2.529 1.416 -1.368
H -0.287 -6.095 -0.430
H 3.379 0.663 -0.020
H 0.602 -2.699 -1.673
H -0.333 -5.208 1.095
C 3.375 3.702 0.807
H 1.688 0.260 -0.323
H -3.921 -2.994 -0.057
C -0.041 -5.145 0.044
H 1.831 -4.997 -1.037
H 2.051 -5.343 0.676
C -2.948 -2.811 -0.513
H -2.389 -4.459 0.532
C -0.588 5.543 -0.428
C -0.786 -3.957 -0.586
C 0.262 -2.794 -0.638
N -0.186 -1.482 -0.217
H 3.573 4.115 -0.183
H 1.443 2.685 3.204
H -3.015 -3.130 -1.564
H -0.291 0.876 0.824
H -1.949 0.996 -1.728
H 1.217 -3.086 1.263
C -0.858 2.796 0.041
H -2.020 1.163 0.756
H 1.462 5.269 0.073
H -2.922 3.099 -0.449
H 2.363 -2.779 -0.043
N -1.955 -3.604 0.210
C -1.829 4.937 -0.573
H -2.693 5.519 -0.861
H -0.482 -1.554 0.750
H -0.204 0.799 -1.666
H -2.732 -0.989 0.581
H 3.202 4.532 1.494
C -1.130 0.591 -1.128
H 4.279 3.186 1.136
H -1.089 -4.206 -1.613
C -1.082 1.316 0.218
C 1.721 1.866 2.539
C -2.660 -1.318 -0.459
C 0.505 4.777 -0.043
C 1.443 -4.788 -0.037
Si 1.951 2.488 0.786
H -0.472 6.603 -0.605
C -1.954 3.574 -0.339
H 2.656 1.439 2.907
C -1.289 -0.926 -1.008
C 1.433 -3.285 0.209
C 2.417 1.072 -0.338
H -3.439 -0.792 -1.019
H -1.194 -1.339 -2.019
C 0.405 3.398 0.203
SMILES: C[Si](C)(C)c1ccccc1CC[C@@H]1CCN[C@@H]2CCC[C@@H]2N1

54
C19H32N2Si
H -3.377 -3.478 -1.062
H 3.095 -0.757 0.646
H 3.413 1.156 -1.203
C -2.455 -3.124 -0.622
C 0.784 2.074 -0.986
H 2.042 -0.052 -3.658
H -1.193 -3.986 -2.131
H 1.117 -0.755 -1.644
H -0.648 -1.393 5.102
H -1.278 2.886 -3.303
H 3.479 0.948 -3.747
C 2.565 0.780 -3.176
H 2.694 -2.077 -0.438
H -3.946 -0.623 2.674
H 1.667 -2.467 1.730
H 0.884 -3.157 -1.120
H 0.634 -1.733 3.942
C -1.234 -3.406 -1.220
H 0.156 3.854 -3.563
H -0.667 -2.899 4.185
N 1.016 0.837 -0.251
H -3.594 -2.158 3.474
H 2.287 2.793 -3.121
C -0.435 -1.834 4.127
H -0.011 1.062 -2.725
H -3.372 -0.638 4.338
H -3.439 -2.195 1.021
H 3.680 -0.452 -1.847
H -0.035 0.995 2.346
H 0.109 4.717 -1.341
C 1.766 -0.216 -0.941
C 1.227 -1.679 1.112
C 2.273 -1.220 0.093
H -1.171 1.279 3.667
C 0.537 1.986 -2.512
H -0.286 3.204 0.553
H 1.027 -0.845 1.781
C 2.934 0.342 -1.754
N 1.738 1.967 -3.335
C -0.062 -2.934 -0.643
H -1.731 1.314 1.998
H -1.292 2.159 -0.455
C -0.078 -2.178 0.530
C -1.311 -1.905 1.163
C -1.053 0.809 2.688
C -3.267 -1.123 3.366
H 0.116 0.455 0.020
H -1.609 4.381 -1.469
H 1.662 2.719 -0.854
Si -1.482 -1.008 2.814
C -0.427 2.831 -0.461
C -0.622 3.924 -1.507
C -0.346 3.211 -2.841
C -2.481 -2.391 0.558
SMILES: C[Si](C)(C)c1ccccc1CC[C@@H]1CCN[C@@H]2CCC[C@H]2N1

54
C19H32N2Si
C 1.202 -3.799 0.361
H 0.391 -0.515 0.606
C 0.473 -2.667 0.734
C -2.900 -2.005 3.474
H 2.012 -3.692 -0.351
H 0.715 3.067 -0.155
H -1.868 3.076 -2.779
H 1.222 5.347 -0.958
H -3.197 0.257 1.333
H -3.519 -1.177 3.829
H -0.925 5.265 -2.771
N 2.436 2.737 -1.351
H -1.114 0.776 -1.739
H 0.481 -0.159 -3.168
H -0.668 -1.509 -1.444
C -2.462 -0.437 0.920
C -1.187 3.249 -1.946
H -1.761 0.140 0.316
H -1.642 -4.192 2.905
C 0.839 4.609 -1.662
H 1.368 4.745 -2.606
H -2.461 -2.486 4.349
C -0.122 -5.189 1.799
H 0.895 -2.128 -1.928
H -3.560 -2.724 2.987
H 1.921 -1.226 0.143
H 0.239 0.324 2.655
C -0.527 -0.145 3.273
C 1.064 3.178 -1.195
C 0.713 0.001 -2.105
C 0.914 -5.052 0.883
C 2.647 1.348 -0.945
H 2.771 -0.551 -1.948
H 0.440 2.389 -3.082
C 0.407 -1.314 -1.386
H -1.143 0.649 3.699
H 2.148 1.117 0.004
C -0.846 -4.067 2.183
H 3.035 3.337 -0.799
H 3.719 1.219 -0.794
H -0.026 -0.657 4.095
H -2.991 -1.133 0.266
H -1.713 2.973 -1.029
Si -1.596 -1.342 2.309
H -0.361 -6.158 2.215
N -0.154 1.040 -1.548
H 2.507 0.830 -2.987
C -0.572 -2.788 1.670
H 1.494 -5.913 0.580
C 2.204 0.378 -2.042
C 0.072 2.389 -2.045
C 0.838 -1.357 0.081
H -1.162 5.231 -1.038
C -0.687 4.708 -1.866
SMILES: C[Si](C)(C)c1ccccc1CC[C@@H]1CCN[C@H]2CCC[C@@H]2N1

54
C19H32N2Si
C 1.227 4.164 -1.934
H -0.871 3.799 -2.297
C 0.130 -2.248 -1.697
H 0.788 -3.063 -1.390
C -0.976 -1.718 1.803
H -0.615 -1.201 3.851
C -1.585 -3.105 3.702
C -2.337 -4.000 -1.700
H -2.552 -4.965 3.229
H 1.523 -0.752 2.429
H 2.326 3.936 2.060
N 1.599 0.914 -0.539
C 2.622 3.098 1.423
H 0.108 3.655 -3.755
H -0.516 1.347 -2.539
C -1.515 -2.670 0.916
C -0.305 -0.455 1.326
H -0.203 1.877 -0.248
C 1.954 0.681 0.874
H 3.663 2.875 1.661
C -2.112 -4.057 2.839
H -2.258 -0.053 -1.091
H -2.764 -0.959 -2.515
H 1.948 1.608 2.809
C 1.261 3.472 -0.571
H 0.058 -2.274 -2.787
Si -1.572 -2.461 -0.958
H 3.023 0.442 0.894
H 0.573 3.984 0.107
H -0.650 0.381 1.939
H 1.182 1.623 -2.901
C -2.660 -1.009 -1.429
H 1.114 5.243 -1.846
C -1.024 -1.948 3.180
H -2.498 -4.583 0.814
H -3.360 -4.161 -1.357
H -1.613 -3.259 4.772
C 1.219 -0.557 1.397
H 1.533 -1.418 0.803
H 2.434 0.999 -1.100
H -2.365 -3.897 -2.786
N 2.575 3.543 0.033
H 0.600 -1.304 -1.415
C -2.075 -3.833 1.468
H 0.694 2.198 1.748
H 3.231 3.010 -0.523
C 0.096 3.467 -2.683
C 0.329 2.001 -2.329
C 0.702 2.014 -0.842
H 2.175 3.975 -2.448
H -0.589 -0.236 0.298
C 1.743 1.896 1.774
H -1.756 -4.894 -1.469
H -3.658 -1.121 -1.002
SMILES: C[Si](C)(C)c1ccccc1CC[C@@H]1CCN[C@H]2CCC[C@H]2N1